Calculated tautomeric equilibria (isolated molecules, 298.15 K, ±1.9 kJ/mol)

tautomer A	tautomer B	ΔH (A to B) (kJ/mol)	ΔG (A to B) (kJ/mol)
C=C(O)OC(C[Si](C)(C)C)P(C)C	CC(=O)OC(C[Si](C)(C)C)P(C)C	-116	-121
COCCC(C)=O	C=C(O)CCOC	42	48
COCC=C(C)O	C=C(O)CCOC	9	9
N=C(O)C1C=CC=C(O)C1	NC(=O)C1CC=CC(=O)C1	-89	-93
NC(O)=C1C=CCC(=O)C1	NC(=O)C1CC=CC(=O)C1	-88	-87
NC(=O)C1=CC(=O)CCC1	NC(=O)C1CC=CC(=O)C1	5	4
N=C(O)C1C=CCC(=O)C1	NC(=O)C1CC=CC(=O)C1	-63	-64
C=CC1CC1N=C(C)O	C=CC1CC1NC(C)=O	-46	-49
C=CC1CC1NC(=C)O	C=CC1CC1NC(C)=O	-97	-100
C=CC1CCC(=[N+]([O-])O)C1	C=CC1CCC([N+](=O)[O-])C1	-41	-40
C#Cc1ccnc(C(=C)O)c1	C#Cc1ccnc(C(C)=O)c1	-34	-37